Calculated electron affinities of radicals (isolated molecules, 298.15 K, from a machine-learned potential, ±0.5 kcal/mol)

| radical | anion | electron affinity (kcal/mol) |
| --- | --- | --- |
| CO[C](N)C(=O)NCC(C)C | CO[C-](N)C(=O)NCC(C)C | 19.9 |
| [NH]C=CCCN | [NH-]C=CCCN | 31.5 |
| N#C[C](O)Cc1ccc(F)cc1 | N#C[C-](O)Cc1ccc(F)cc1 | 31.9 |
| COC(=O)[C]1CCC(Cc2cnsc2Cl)C1 | COC(=O)[C-]1CCC(Cc2cnsc2Cl)C1 | 36.1 |
| C[N]C1COCC2CSCCCC21C(C)=O | C[N-]C1COCC2CSCCCC21C(C)=O | 36.5 |
| [CH2]C(=O)NCCN=[N+]=[N-] | [CH2-]C(=O)NCCN=[N+]=[N-] | 40.5 |
| COC([NH])C(=O)NCC(C)C | COC([NH-])C(=O)NCC(C)C | 45.3 |
| CSc1ccc(C[O])o1 | CSc1ccc(C[O-])o1 | 51.1 |
| [CH2]C(=O)C12CCCSCC1COCC2NC | [CH2-]C(=O)C12CCCSCC1COCC2NC | 53.1 |
| Cc1ccc(C(O)(O)[CH]C(N)=O)cc1 | Cc1ccc(C(O)(O)[CH-]C(N)=O)cc1 | 53.9 |
| CC(=O)[N]CCN=[N+]=[N-] | CC(=O)[N-]CCN=[N+]=[N-] | 69.1 |
| COC(N)C(=O)[N]CC(C)C | COC(N)C(=O)[N-]CC(C)C | 69.2 |
| N#CCC(=O)[CH]c1ccc(C(F)(F)F)cc1 | N#CCC(=O)[CH-]c1ccc(C(F)(F)F)cc1 | 69.2 |
| N#CC([O])Cc1ccc(F)cc1 | N#CC([O-])Cc1ccc(F)cc1 | 73.2 |
| N#C[CH]C(=O)Cc1ccc(C(F)(F)F)cc1 | N#C[CH-]C(=O)Cc1ccc(C(F)(F)F)cc1 | 77.7 |
| CCC(C)(C)C([O])=O | CCC(C)(C)C(=O)[O-] | 78.4 |
| Cc1ccc(C([O])(O)CC(N)=O)cc1 | Cc1ccc(C([O-])(O)CC(N)=O)cc1 | 78.5 |
| Cc1ccc(C(O)(O)CC([NH])=O)cc1 | Cc1ccc(C(O)(O)CC([NH-])=O)cc1 | 82.4 |
| [C]#Cc1cc(C(C)C)no1 | [C-]#Cc1cc(C(C)C)no1 | 83.7 |